Effects of one substituent (calculated, isolated molecules, 298.15 K, ±0.02 eV)

Bond dissociation enthalpy

substituent: molecule | product | bond dissociation enthalpy (eV)
- aminomethyl: COc1ccc(CN)s1 | COc1c[c]c(CN)s1 + [H] | 4.975
- cyclopropyl: COc1ccc(C2CC2)s1 | COc1c[c]c(C2CC2)s1 + [H] | 4.981
- H: COc1cccs1 (2-methoxythiophene) | COc1c[c]cs1 + [H] | 4.982
- 2-thienyl: COc1ccc(-c2cccs2)s1 | COc1c[c]c(-c2cccs2)s1 + [H] | 4.991
- dimethylamino: COc1ccc(N(C)C)s1 | COc1c[c]c(N(C)C)s1 + [H] | 4.993
- amino: COc1ccc(N)s1 | COc1c[c]c(N)s1 + [H] | 5.002
- acetamido: COc1ccc(NC(C)=O)s1 | COc1c[c]c(NC(C)=O)s1 + [H] | 5.016
- acetoxy: COc1ccc(OC(C)=O)s1 | COc1c[c]c(OC(C)=O)s1 + [H] | 5.023
- ethynyl: C#Cc1ccc(OC)s1 | C#Cc1[c]cc(OC)s1 + [H] | 5.029
- trifluoromethyl: COc1ccc(C(F)(F)F)s1 | COc1c[c]c(C(F)(F)F)s1 + [H] | 5.053

Deprotonation enthalpy

substituent: molecule | product | deprotonation enthalpy (eV)
- formyl: COC(=O)CC(N)C=O | COC(=O)CC([NH-])C=O | 16.325
- hydroxy: COC(=O)CC(N)O | COC(=O)CC([NH-])O | 16.450
- fluoromethyl: COC(=O)CC(N)CF | COC(=O)CC([NH-])CF | 16.646
- aminomethyl: COC(=O)CC(N)CN | COC(=O)CC([NH-])CN | 16.679
- isopropenyl: C=C(C)C(N)CC(=O)OC | C=C(C)C([NH-])CC(=O)OC | 16.738
- allyl: C=CCC(N)CC(=O)OC | C=CCC([NH-])CC(=O)OC | 16.795
- methoxymethyl: COCC(N)CC(=O)OC | COCC([NH-])CC(=O)OC | 16.812
- H: COC(=O)CCN | COC(=O)CC[NH-] | 16.986

Oxidation of the sulfur atom with hydrogen peroxide with OO

substituent: molecule | product | reaction enthalpy (eV)
- carbamoyl: CC(=O)CSCC(N)=O | CC(=O)CS(=O)CC(N)=O + O | -2.334
- ethynyl: C#CCSCC(C)=O | C#CCS(=O)CC(C)=O + O | -2.257
- phenyl: CC(=O)CSCc1ccccc1 | CC(=O)CS(=O)Cc1ccccc1 + O | -2.256
- acetamido: CC(=O)CSCNC(C)=O | CC(=O)CS(=O)CNC(C)=O + O | -2.251
- H: CSCC(C)=O | CC(=O)CS(C)=O + O | -2.251
- carboxy: CC(=O)CSCC(=O)O | CC(=O)CS(=O)CC(=O)O + O | -2.248
- methyl: CCSCC(C)=O | CCS(=O)CC(C)=O + O | -2.245
- amino: CC(=O)CSCN | CC(=O)CS(=O)CN + O | -2.236
- ethyl: CCCSCC(C)=O | CCCS(=O)CC(C)=O + O | -2.235
- acetyl: CC(=O)CSCC(C)=O | CC(=O)CS(=O)CC(C)=O + O | -2.235
- cyclopropyl: CC(=O)CSCC1CC1 | CC(=O)CS(=O)CC1CC1 + O | -2.232
- isopropyl: CC(=O)CSCC(C)C | CC(=O)CS(=O)CC(C)C + O | -2.231
- benzyl: CC(=O)CSCCc1ccccc1 | CC(=O)CS(=O)CCc1ccccc1 + O | -2.229
- hydroxymethyl: CC(=O)CSCCO | CC(=O)CS(=O)CCO + O | -2.225
- mercapto: CC(=O)CSCS | CC(=O)CS(=O)CS + O | -2.218
- methoxycarbonyl: COC(=O)CSCC(C)=O | COC(=O)CS(=O)CC(C)=O + O | -2.217
- aminomethyl: CC(=O)CSCCN | CC(=O)CS(=O)CCN + O | -2.214
- tert-butyl: CC(=O)CSCC(C)(C)C | CC(=O)CS(=O)CC(C)(C)C + O | -2.204
- vinyl: C=CCSCC(C)=O | C=CCS(=O)CC(C)=O + O | -2.198
- cyano: CC(=O)CSCC#N | CC(=O)CS(=O)CC#N + O | -2.195
- dimethylamino: CC(=O)CSCN(C)C | CC(=O)CS(=O)CN(C)C + O | -2.195
- formyl: CC(=O)CSCC=O | CC(=O)CS(=O)CC=O + O | -2.175
- hydroxy: CC(=O)CSCO | CC(=O)CS(=O)CO + O | -2.172
- bromo: CC(=O)CSCBr | CC(=O)CS(=O)CBr + O | -2.165
- chloro: CC(=O)CSCCl | CC(=O)CS(=O)CCl + O | -2.158
- methylsulfonyl: CC(=O)CSCS(C)(=O)=O | CC(=O)CS(=O)CS(C)(=O)=O + O | -2.123
- trifluoromethyl: CC(=O)CSCC(F)(F)F | CC(=O)CS(=O)CC(F)(F)F + O | -2.095
- methoxy: COCSCC(C)=O | COCS(=O)CC(C)=O + O | -2.089
- acetoxy: CC(=O)CSCOC(C)=O | CC(=O)CS(=O)COC(C)=O + O | -2.065
- nitro: CC(=O)CSC[N+](=O)[O-] | CC(=O)CS(=O)C[N+](=O)[O-] + O | -2.048
- fluoro: CC(=O)CSCF | CC(=O)CS(=O)CF + O | -2.041